Calculated enthalpies of isomers of C7H11N (gas phase, 298.15 K, ±0.8 kJ/mol):

isomer,relative enthalpy (kJ/mol)
CC(C)[C@H]1C[C@@H]1C#N,0.9
CC(C)[C@H]1C[C@H]1C#N,0.0